Bond strengths of NCCO[SiH2][SiH3] (calculated, gas phase, 298.15 K, some bonds left out, machine-learned potential, ±1.8 kJ/mol)

| bond | radicals formed | bond dissociation enthalpy (kJ/mol) |
| --- | --- | --- |
| O-Si | NCC[O] + [SiH2][SiH3] | 454.0 |
| N-H | [NH]CCO[SiH2][SiH3] + hydrogen atom, [H] | 419.8 |
| C-H | NC[CH]O[SiH2][SiH3] + hydrogen atom, [H] | 402.8 |
| C-H | N[CH]CO[SiH2][SiH3] + hydrogen atom, [H] | 381.6 |
| Si-H | NCCO[SiH][SiH3] + hydrogen atom, [H] | 374.5 |
| C-N | amino radical, [NH2] + [CH2]CO[SiH2][SiH3] | 365.6 |
| Si-H | NCCO[SiH2][SiH2] + hydrogen atom, [H] | 365.0 |
| C-C | [CH2]N + [CH2]O[SiH2][SiH3] | 340.5 |
| Si-Si | NCCO[SiH2] + [SiH3] | 321.6 |